# Effects of one substituent (calculated, isolated molecules, 298.15 K, ±0.5 kcal/mol)

## Bond dissociation enthalpy

substituent: molecule, product, bond dissociation enthalpy (kcal/mol)
4-methoxyphenyl: COCC(c1ccccc1)c1ccc(OC)cc1, COCC(c1[c]cccc1)c1ccc(OC)cc1 + [H], 111.8
4-pyridyl: COCC(c1ccccc1)c1ccncc1, COCC(c1[c]cccc1)c1ccncc1 + [H], 111.8
methyl: COCC(C)c1ccccc1, COCC(C)c1[c]cccc1 + [H], 111.9
cyclobutyl: COCC(c1ccccc1)C1CCC1, COCC(c1[c]cccc1)C1CCC1 + [H], 112.1
dihydroxyboryl: COCC(B(O)O)c1ccccc1, COCC(B(O)O)c1[c]cccc1 + [H], 112.4
H: COCCc1ccccc1, COCCc1[c]cccc1 + [H], 112.6
acetoxy: COCC(OC(C)=O)c1ccccc1, COCC(OC(C)=O)c1[c]cccc1 + [H], 112.7

substituent: molecule, product, bond dissociation enthalpy (kcal/mol)
cyclopropyl: O=C(O)N(CCO)C1CC1, O=[C]N(CCO)C1CC1 + [OH], 108.5
carboxymethyl: O=C(O)CN(CCO)C(=O)O, O=[C]N(CCO)CC(=O)O + [OH], 108.9
ethyl: CCN(CCO)C(=O)O, CCN([C]=O)CCO + [OH], 109.1
H: O=C(O)NCCO, O=[C]NCCO + [OH], 109.6
ethynyl: C#CN(CCO)C(=O)O, C#CN([C]=O)CCO + [OH], 109.9
carbamoyl: NC(=O)N(CCO)C(=O)O, NC(=O)N([C]=O)CCO + [OH], 110.7

## Deprotonation enthalpy

substituent: molecule, product, deprotonation enthalpy (kcal/mol)
nitro: O=C(NCF)NC[N+](=O)[O-], O=C(N[CH-][N+](=O)[O-])NCF, 338.8
formyl: O=CCNC(=O)NCF, O=C[CH-]NC(=O)NCF, 341.2
acetyl: CC(=O)CNC(=O)NCF, CC(=O)[CH-]NC(=O)NCF, 344.9
carboxy: O=C(O)CNC(=O)NCF, O=C(O)[CH-]NC(=O)NCF, 348.9
methylsulfonyl: CS(=O)(=O)CNC(=O)NCF, CS(=O)(=O)[CH-]NC(=O)NCF, 350.2
cyano: N#CCNC(=O)NCF, N#C[CH-]NC(=O)NCF, 350.2
methoxycarbonyl: COC(=O)CNC(=O)NCF, COC(=O)[CH-]NC(=O)NCF, 354.4
carbamoyl: NC(=O)CNC(=O)NCF, NC(=O)[CH-]NC(=O)NCF, 355.4